Calculated tautomeric equilibria (isolated molecules, 298.15 K, ±3 kJ/mol):

| tautomer A | tautomer B | ΔH (A to B) (kJ/mol) | ΔG (A to B) (kJ/mol) |
| --- | --- | --- | --- |
| CC(O)=NCC=Cc1cccc(Cl)c1 | CC(=O)NCC=Cc1cccc(Cl)c1 | -52.4 | -54.1 |
| C=C(O)NCC=Cc1cccc(Cl)c1 | CC(=O)NCC=Cc1cccc(Cl)c1 | -102.0 | -104.8 |
| CC(O)=NCC=Cc1cccc(N)c1 | CC(=O)NCC=Cc1cccc(N)c1 | -57.2 | -51.9 |
| C=C(O)NCC=Cc1cccc(N)c1 | CC(=O)NCC=Cc1cccc(N)c1 | -105.7 | -101.5 |
| CC(O)=NCC=CC1=CC=CC(=O)C1 | CC(=O)NCC=Cc1cccc(O)c1 | -117.4 | -109.8 |
| C=C(O)NCC=Cc1cccc(O)c1 | CC(=O)NCC=Cc1cccc(O)c1 | -103.6 | -100.7 |
| CC(O)=NCC=Cc1cccc(O)c1 | CC(=O)NCC=Cc1cccc(O)c1 | -57.6 | -52.3 |
| CC(=O)NCC=CC1=CC=CC(=O)C1 | CC(=O)NCC=Cc1cccc(O)c1 | -64.6 | -56.2 |
| C=C(O)NCC=Cc1cccc(OC(=C)O)c1 | CC(=O)NCC=Cc1cccc(OC(C)=O)c1 | -211.3 | -208.9 |
| CC(=O)Oc1cccc(C=CCN=C(C)O)c1 | CC(=O)NCC=Cc1cccc(OC(C)=O)c1 | -57.8 | -51.6 |
| C=C(O)Oc1cccc(C=CCNC(C)=O)c1 | CC(=O)NCC=Cc1cccc(OC(C)=O)c1 | -106.8 | -101.0 |
| C=C(O)NCC=Cc1cccc(OC(C)=O)c1 | CC(=O)NCC=Cc1cccc(OC(C)=O)c1 | -106.5 | -102.1 |
| CC(O)=NCC=CC1=CC=CC(=S)C1 | CC(=O)NCC=Cc1cccc(S)c1 | -145.8 | -140.2 |
| CC(O)=NCC=Cc1cccc(S)c1 | CC(=O)NCC=Cc1cccc(S)c1 | -58.4 | -52.1 |
| C=C(O)NCC=Cc1cccc(S)c1 | CC(=O)NCC=Cc1cccc(S)c1 | -109.7 | -104.2 |
| C=C(O)NCC=CC1=CC=CC(=S)C1 | CC(=O)NCC=Cc1cccc(S)c1 | -196.1 | -191.9 |
| CC(O)=Nc1cccc(C=CCBr)c1 | CC(=O)Nc1cccc(C=CCBr)c1 | -44.1 | -46.5 |
| C=C(O)Nc1cccc(C=CCBr)c1 | CC(=O)Nc1cccc(C=CCBr)c1 | -101.0 | -103.3 |
| CC(O)=Nc1cccc(C=CCC#N)c1 | CC(=O)Nc1cccc(C=CCC#N)c1 | -44.0 | -46.3 |
| C=C(O)Nc1cccc(C=CCC#N)c1 | CC(=O)Nc1cccc(C=CCC#N)c1 | -105.8 | -107.8 |
| CC(O)=Nc1cccc(C=CC=C(O)O)c1 | CC(=O)Nc1cccc(C=CCC(=O)O)c1 | -122.4 | -123.0 |
| CC(O)=Nc1cccc(C=CCC(=O)O)c1 | CC(=O)Nc1cccc(C=CCC(=O)O)c1 | -43.9 | -46.2 |
| C=C(O)Nc1cccc(C=CC=C(O)O)c1 | CC(=O)Nc1cccc(C=CCC(=O)O)c1 | -184.4 | -186.1 |
| CC(=O)Nc1cccc(C=CC=C(O)O)c1 | CC(=O)Nc1cccc(C=CCC(=O)O)c1 | -81.5 | -80.3 |
| C=C(O)Nc1cccc(C=CCC(C)(C)C)c1 | CC(=O)Nc1cccc(C=CCC(C)(C)C)c1 | -101.4 | -104.2 |
| CC(O)=Nc1cccc(C=CCC(C)(C)C)c1 | CC(=O)Nc1cccc(C=CCC(C)(C)C)c1 | -42.9 | -44.9 |
| C=C(O)Nc1cccc(C=CCC(F)(F)F)c1 | CC(=O)Nc1cccc(C=CCC(F)(F)F)c1 | -101.4 | -104.0 |
| CC(O)=Nc1cccc(C=CCC(F)(F)F)c1 | CC(=O)Nc1cccc(C=CCC(F)(F)F)c1 | -44.7 | -47.0 |
| CC(O)=Nc1cccc(C=CCC=O)c1 | CC(=O)Nc1cccc(C=CCC=O)c1 | -43.7 | -46.4 |
| CC(=O)Nc1cccc(C=CC=CO)c1 | CC(=O)Nc1cccc(C=CCC=O)c1 | -10.4 | -11.9 |
| C=C(O)Nc1cccc(C=CC=CO)c1 | CC(=O)Nc1cccc(C=CCC=O)c1 | -112.0 | -116.1 |
| C=C(O)Nc1cccc(C=CCC=O)c1 | CC(=O)Nc1cccc(C=CCC=O)c1 | -101.1 | -103.8 |
| CC(O)=Nc1cccc(C=CCCN)c1 | CC(=O)Nc1cccc(C=CCCN)c1 | -43.2 | -45.2 |
| C=C(O)Nc1cccc(C=CCCN)c1 | CC(=O)Nc1cccc(C=CCCN)c1 | -102.1 | -104.7 |